# Bond strengths, computed (gas phase, 298.15 K, some bonds left out, ±0.5 kcal/mol)

## CSc1cccc(S(=O)(=O)NCNC(C)=O)c1

bond: radicals formed | bond dissociation enthalpy (kcal/mol)
C-S: [CH3] + CC(=O)NCNS(=O)(=O)c1cccc([S])c1 | 70.6
C-S: C[S] + CC(=O)NCNS(=O)(=O)c1c[c]ccc1 | 89.0
C-S: CSc1c[c]ccc1 + CC(=O)NCN[S](=O)=O | 88.3
N-S: CSc1cccc([S](=O)=O)c1 + CC(=O)NC[NH] | 79.4
C-N: CSc1cccc(S([NH])(=O)=O)c1 + [CH2]NC(C)=O | 90.2
C-N: [CH2]NS(=O)(=O)c1cccc(SC)c1 + CC([NH])=O | 98.0
C-N: CSc1cccc(S(=O)(=O)NC[NH])c1 + C[C]=O | 102.9
C-C: CSc1cccc(S(=O)(=O)NCN[C]=O)c1 + [CH3] | 92.2
C-H: [CH2]Sc1cccc(S(=O)(=O)NCNC(C)=O)c1 + [H] | 97.7
C-H: CSc1[c]ccc(S(=O)(=O)NCNC(C)=O)c1 + [H] | 113.6
C-H: CSc1c[c]cc(S(=O)(=O)NCNC(C)=O)c1 + [H] | 112.9
C-H: CSc1cc[c]c(S(=O)(=O)NCNC(C)=O)c1 + [H] | 115.7
N-H: CSc1cccc(S(=O)(=O)[N]CNC(C)=O)c1 + [H] | 108.2
C-H: CSc1cccc(S(=O)(=O)N[CH]NC(C)=O)c1 + [H] | 94.6
N-H: CSc1cccc(S(=O)(=O)NC[N]C(C)=O)c1 + [H] | 109.5
C-H: [CH2]C(=O)NCNS(=O)(=O)c1cccc(SC)c1 + [H] | 98.8
C-H: CSc1[c]c(S(=O)(=O)NCNC(C)=O)ccc1 + [H] | 113.3

## C#CCC(=O)NCCO

C-C: [C]#C + [CH2]C(=O)NCCO | 122.2
C-C: C#C[CH2] + O=[C]NCCO | 78.2
C-N: C#CC[C]=O + [NH]CCO | 100.0
C-N: C#CCC([NH])=O + [CH2]CO | 101.0
C-C: C#CCC(=O)N[CH2] + [CH2]O | 82.2
C-O: C#CCC(=O)NC[CH2] + [OH] | 96.7
C-H: [C]#CCC(=O)NCCO + [H] | 133.7
C-H: C#C[CH]C(=O)NCCO + [H] | 86.9
N-H: C#CCC(=O)[N]CCO + [H] | 110.1
C-H: C#CCC(=O)N[CH]CO + [H] | 94.0
C-H: C#CCC(=O)NC[CH]O + [H] | 92.6
O-H: C#CCC(=O)NCC[O] + [H] | 106.2

## CC#Cc1ncn[nH]1

C-C: [CH3] + [C]#Cc1ncn[nH]1 | 126.2
C-C: [C]#CC + [c]1ncn[nH]1 | 144.5
C-H: [CH2]C#Cc1ncn[nH]1 + [H] | 89.5
C-H: CC#Cc1n[c]n[nH]1 + [H] | 118.7
N-H: CC#CC1=NC=N[N]1 + [H] | 103.6

## CC(=O)C=CCOO

C-C: [CH3] + O=[C]C=CCOO | 84.2
C-C: C[C]=O + [CH]=CCOO | 95.9
C-O: [CH2]C=CC(C)=O + [O]O | 51.5
O-O: CC(=O)C=CC[O] + [OH] | 43.8
C-H: [CH2]C(=O)C=CCOO + [H] | 96.2
C-H: CC(=O)[C]=CCOO + [H] | 110.7
C-H: CC(=O)C=[C]COO + [H] | 109.2
C-H: CC(=O)C=C[CH]OO + [H] | 78.8
O-H: CC(=O)C=CCO[O] + [H] | 85.9